## Conformers (calculated, gas phase, atoms numbered as in the SMILES, hydrogens last, from a machine-learned potential, ±0.4 kJ/mol)

### CC[C@@H]1CC[C@@H]2[C@H](C[C@H]1Cn1cccc1)C[C@@H]1C[C@@H]12

conformer  shape                                                       energy above the lowest (kJ/mol)
1          C1-C2-C3-C4 71°; C8-C9-C10-N11 -55°; C9-C10-N11-C12 -65°    0.00
2          C1-C2-C3-C4 69°; C8-C9-C10-N11 63°; C9-C10-N11-C12 89°      2.28
3          C1-C2-C3-C4 -79°; C8-C9-C10-N11 -63°; C9-C10-N11-C12 107°   2.74
4          C1-C2-C3-C4 -119°; C8-C9-C10-N11 -60°; C9-C10-N11-C12 111°  5.90
5          C1-C2-C3-C4 70°; C8-C9-C10-N11 -57°; C9-C10-N11-C12 112°    7.91

### COC(=O)[C@@H](O)C(=O)COC(C)=O

conformer  shape                                                                                                                      energy above the lowest (kJ/mol)
1          C1-O2-C3-O4 -7°; O2-C3-C5-O6 173°; C3-C5-O6-H18 2°; C3-C5-C7-O8 97°; C5-C7-C9-O10 154°; hydrogen bond O6-H···O4 2.02 Å     0.00
2          C1-O2-C3-O4 -6°; O2-C3-C5-O6 171°; C3-C5-O6-H18 15°; C3-C5-C7-O8 100°; C5-C7-C9-O10 35°; hydrogen bond O6-H···O4 2.09 Å    3.91
3          C1-O2-C3-O4 -2°; O2-C3-C5-O6 -171°; C3-C5-O6-H18 -11°; C3-C5-C7-O8 109°; C5-C7-C9-O10 41°; hydrogen bond O6-H···O4 2.06 Å  8.79
4          C1-O2-C3-O4 1°; O2-C3-C5-O6 99°; C3-C5-O6-H18 116°; C3-C5-C7-O8 -123°; C5-C7-C9-O10 9°; hydrogen bond O6-H···O8 2.00 Å     10.45

### O=C(CCc1ccccc1)OCC1CCC1

conformer  shape                                                                                         energy above the lowest (kJ/mol)
1          O1-C2-C3-C4 41°; C2-C3-C4-C5 60°; C3-C4-C5-C6 65°; O1-C2-O11-C12 -1°; C2-O11-C12-C13 -101°    0.00
2          O1-C2-C3-C4 -138°; C2-C3-C4-C5 56°; C3-C4-C5-C6 16°; O1-C2-O11-C12 6°; C2-O11-C12-C13 81°     3.88
3          O1-C2-C3-C4 36°; C2-C3-C4-C5 69°; C3-C4-C5-C6 85°; O1-C2-O11-C12 1°; C2-O11-C12-C13 -177°     4.99
4          O1-C2-C3-C4 -33°; C2-C3-C4-C5 -69°; C3-C4-C5-C6 95°; O1-C2-O11-C12 -1°; C2-O11-C12-C13 -178°  5.15
5          O1-C2-C3-C4 29°; C2-C3-C4-C5 70°; C3-C4-C5-C6 81°; O1-C2-O11-C12 1°; C2-O11-C12-C13 178°      7.02

### N#CCOCCCl

conformer  shape                                                   energy above the lowest (kJ/mol)
1          C2-C3-O4-C5 66°; C3-O4-C5-C6 174°; O4-C5-C6-Cl7 -68°    0.00
2          C2-C3-O4-C5 -67°; C3-O4-C5-C6 -107°; O4-C5-C6-Cl7 68°   2.74
3          C2-C3-O4-C5 -66°; C3-O4-C5-C6 178°; O4-C5-C6-Cl7 -69°   2.83
4          C2-C3-O4-C5 55°; C3-O4-C5-C6 54°; O4-C5-C6-Cl7 55°      2.94
5          C2-C3-O4-C5 -180°; C3-O4-C5-C6 180°; O4-C5-C6-Cl7 180°  5.54

### CC(C)[C@@](Br)(CO)n1nnnc1/C=N\[C@@H]1CC[C@@H]2CCC[C@H]2C1

conformer  shape                                                                                           energy above the lowest (kJ/mol)
1          C1-C2-C4-Br5 176°; C2-C4-C6-O7 -62°; C4-C6-O7-H33 -68°; C2-C4-N8-N9 -123°; N11-C12-C13-N14 50°  0.00
2          C1-C2-C4-Br5 -68°; C2-C4-C6-O7 52°; C4-C6-O7-H33 65°; C2-C4-N8-N9 -28°; N11-C12-C13-N14 54°     4.67
3          C1-C2-C4-Br5 59°; C2-C4-C6-O7 172°; C4-C6-O7-H33 -177°; C2-C4-N8-N9 -35°; N11-C12-C13-N14 52°   6.55
4          C1-C2-C4-Br5 63°; C2-C4-C6-O7 172°; C4-C6-O7-H33 62°; C2-C4-N8-N9 119°; N11-C12-C13-N14 79°     7.50
5          C1-C2-C4-Br5 -64°; C2-C4-C6-O7 171°; C4-C6-O7-H33 62°; C2-C4-N8-N9 122°; N11-C12-C13-N14 80°    7.53

### O=C(/C=C/c1ccco1)Cc1ccncc1

conformer  shape                                                                          energy above the lowest (kJ/mol)
1          O1-C2-C3-C4 0°; C3-C4-C5-C6 -179°; O1-C2-C10-C11 -110°; C2-C10-C11-C12 63°     0.00
2          O1-C2-C3-C4 1°; C3-C4-C5-C6 178°; O1-C2-C10-C11 111°; C2-C10-C11-C12 111°      0.07
3          O1-C2-C3-C4 1°; C3-C4-C5-C6 180°; O1-C2-C10-C11 114°; C2-C10-C11-C12 -58°      0.10
4          O1-C2-C3-C4 -176°; C3-C4-C5-C6 -178°; O1-C2-C10-C11 103°; C2-C10-C11-C12 -47°  1.78
5          O1-C2-C3-C4 1°; C3-C4-C5-C6 -180°; O1-C2-C10-C11 -7°; C2-C10-C11-C12 -115°     2.90